Conformers (computed, isolated molecules, atoms numbered as in the SMILES, hydrogens last, ±0.4 kJ/mol)

C=CC/C=C/C=C/C=C/C1CCC1:

| conformer | shape | ΔE (kJ/mol) |
| --- | --- | --- |
| 1 | C1-C2-C3-C4 118°; C2-C3-C4-C5 117°; C4-C5-C6-C7 -180°; C6-C7-C8-C9 -180°; C8-C9-C10-C11 129° | 0.00 |
| 2 | C1-C2-C3-C4 10°; C2-C3-C4-C5 -116°; C4-C5-C6-C7 -179°; C6-C7-C8-C9 -179°; C8-C9-C10-C11 129° | 0.62 |
| 3 | C1-C2-C3-C4 -11°; C2-C3-C4-C5 116°; C4-C5-C6-C7 -180°; C6-C7-C8-C9 -180°; C8-C9-C10-C11 -127° | 0.64 |
| 4 | C1-C2-C3-C4 117°; C2-C3-C4-C5 -12°; C4-C5-C6-C7 180°; C6-C7-C8-C9 -180°; C8-C9-C10-C11 -128° | 1.08 |

C=CC/C=C/C=C\C=C/C1CCC1:

| conformer | shape | ΔE (kJ/mol) |
| --- | --- | --- |
| 1 | C1-C2-C3-C4 -118°; C2-C3-C4-C5 12°; C4-C5-C6-C7 -180°; C6-C7-C8-C9 180°; C8-C9-C10-C11 -129° | 0.00 |
| 2 | C1-C2-C3-C4 -10°; C2-C3-C4-C5 116°; C4-C5-C6-C7 180°; C6-C7-C8-C9 179°; C8-C9-C10-C11 133° | 0.11 |
| 3 | C1-C2-C3-C4 11°; C2-C3-C4-C5 -116°; C4-C5-C6-C7 -179°; C6-C7-C8-C9 179°; C8-C9-C10-C11 -123° | 0.12 |
| 4 | C1-C2-C3-C4 -117°; C2-C3-C4-C5 -117°; C4-C5-C6-C7 180°; C6-C7-C8-C9 180°; C8-C9-C10-C11 179° | 6.70 |
| 5 | C1-C2-C3-C4 -10°; C2-C3-C4-C5 117°; C4-C5-C6-C7 179°; C6-C7-C8-C9 179°; C8-C9-C10-C11 81° | 7.38 |

C=CC/C=C/C=C\C=C\C1CCC1:

| conformer | shape | ΔE (kJ/mol) |
| --- | --- | --- |
| 1 | C1-C2-C3-C4 118°; C2-C3-C4-C5 118°; C4-C5-C6-C7 -180°; C6-C7-C8-C9 -180°; C8-C9-C10-C11 -128° | 0.00 |
| 2 | C1-C2-C3-C4 116°; C2-C3-C4-C5 -14°; C4-C5-C6-C7 179°; C6-C7-C8-C9 -180°; C8-C9-C10-C11 127° | 0.56 |
| 3 | C1-C2-C3-C4 10°; C2-C3-C4-C5 -118°; C4-C5-C6-C7 178°; C6-C7-C8-C9 -179°; C8-C9-C10-C11 -127° | 0.69 |
| 4 | C1-C2-C3-C4 -117°; C2-C3-C4-C5 -113°; C4-C5-C6-C7 -178°; C6-C7-C8-C9 179°; C8-C9-C10-C11 -133° | 4.66 |
| 5 | C1-C2-C3-C4 116°; C2-C3-C4-C5 -12°; C4-C5-C6-C7 -179°; C6-C7-C8-C9 178°; C8-C9-C10-C11 4° | 6.83 |

C[Si](C)(C)COS(C)(=O)=O:

| conformer | shape | ΔE (kJ/mol) |
| --- | --- | --- |
| 1 | C1-Si2-C5-O6 59°; Si2-C5-O6-S7 -179°; C5-O6-S7-C8 -180° | 0.00 |
| 2 | C1-Si2-C5-O6 -81°; Si2-C5-O6-S7 69°; C5-O6-S7-C8 160° | 3.19 |
| 3 | C1-Si2-C5-O6 55°; Si2-C5-O6-S7 92°; C5-O6-S7-C8 133° | 5.22 |

NN[C@@H]1CNC[C@@H]2SC[C@H](C(=O)O)C[C@@H]21:

| conformer | shape | ΔE (kJ/mol) |
| --- | --- | --- |
| 1 | H16-N1-N2-C3 88°; N1-N2-C3-C4 -73°; C9-C10-C11-O12 -20°; C10-C11-O13-H29 178°; N2 on C3 equatorial; S8 on C7 equatorial; C14 on C15 axial; C6 on C7 axial; C11 on C10 equatorial; C3 on C15 equatorial | 0.00 |
| 2 | H16-N1-N2-C3 85°; N1-N2-C3-C4 -172°; C9-C10-C11-O12 125°; C10-C11-O13-H29 -179°; N2 on C3 equatorial; S8 on C7 equatorial; C14 on C15 axial; C6 on C7 axial; C11 on C10 equatorial; C3 on C15 equatorial | 2.28 |
| 3 | H16-N1-N2-C3 92°; N1-N2-C3-C4 -67°; C9-C10-C11-O12 136°; C10-C11-O13-H29 -178°; N2 on C3 equatorial; S8 on C7 equatorial; C14 on C15 axial; C6 on C7 axial; C11 on C10 equatorial; C3 on C15 equatorial | 7.37 |
| 4 | H16-N1-N2-C3 165°; N1-N2-C3-C4 175°; C9-C10-C11-O12 -13°; C10-C11-O13-H29 179°; N2 on C3 equatorial; S8 on C7 equatorial; C14 on C15 axial; C6 on C7 axial; C11 on C10 equatorial; C3 on C15 equatorial | 11.74 |
| 5 | H16-N1-N2-C3 179°; N1-N2-C3-C4 -64°; C9-C10-C11-O12 -15°; C10-C11-O13-H29 179°; N2 on C3 equatorial; S8 on C7 equatorial; C14 on C15 axial; C6 on C7 axial; C11 on C10 equatorial; C3 on C15 equatorial | 12.10 |

NN[C@@H]1CNC[C@@H]2SC[C@H](C(=O)O)C[C@H]21:

| conformer | shape | ΔE (kJ/mol) |
| --- | --- | --- |
| 1 | H16-N1-N2-C3 -88°; N1-N2-C3-C4 -69°; C9-C10-C11-O12 -6°; C10-C11-O13-H29 180° | 0.00 |
| 2 | H16-N1-N2-C3 91°; N1-N2-C3-C4 -62°; C9-C10-C11-O12 -12°; C10-C11-O13-H29 178° | 1.08 |
| 3 | H16-N1-N2-C3 -90°; N1-N2-C3-C4 60°; C9-C10-C11-O12 -11°; C10-C11-O13-H29 178° | 1.58 |
| 4 | H16-N1-N2-C3 89°; N1-N2-C3-C4 62°; C9-C10-C11-O12 -13°; C10-C11-O13-H29 178° | 2.71 |
| 5 | H16-N1-N2-C3 -88°; N1-N2-C3-C4 -70°; C9-C10-C11-O12 137°; C10-C11-O13-H29 -179° | 3.49 |